## Enthalpies of isomers, calculated (isolated molecules, 298.15 K)

### C11H13F3O6S (±0.3 kcal/mol)

isomer: relative enthalpy (kcal/mol)
COC(=O)[C@H]1OC[C@H]2S[C@](C(=O)OC)(C(F)(F)F)C[C@@H]2O1: 1.8
COC(=O)[C@H]1OC[C@H]2S[C@@](C(=O)OC)(C(F)(F)F)C[C@@H]2O1: 2.2
COC(=O)[C@H]1OC[C@H]2S[C@@](C(=O)OC)(C(F)(F)F)C[C@H]2O1: 2.9
COC(=O)[C@H]1OC[C@H]2S[C@](C(=O)OC)(C(F)(F)F)C[C@H]2O1: 0.0

### C7H7NO2 (±0.2 kcal/mol)

C=CCOC(=O)/C=C\C#N: 2.1
C=CCOC(=O)/C=C/C#N: 0.0

### C13H24O2 (±0.2 kcal/mol)

CCO[C@H]1C[C@H]2CC[C@H](C)[C@]2(CCO)C1: 10.0
CCO[C@H]1C[C@H]2CC[C@@H](C)[C@@]2(CCO)C1: 0.0
CCO[C@H]1C[C@@H]2CC[C@H](C)[C@@]2(CCO)C1: 10.9
CCO[C@H]1C[C@H]2CC[C@H](C)[C@@]2(CCO)C1: 1.8

### C9H15FO (±0.2 kcal/mol)

OCC[C@H]1CCC=C[C@H]1CF: 0.3
OCC[C@H]1CCC=C[C@@H]1CF: 0.0

### C10H15ClO4 (±0.2 kcal/mol)

COC(=O)[C@H]1C[C@H](OC(C)=O)CC[C@@H]1Cl: 0.1
COC(=O)[C@H]1C[C@H](OC(C)=O)CC[C@H]1Cl: 0.0
COC(=O)[C@H]1C[C@@H](OC(C)=O)CC[C@@H]1Cl: 0.4
COC(=O)[C@H]1C[C@@H](OC(C)=O)CC[C@H]1Cl: 0.6

### C12H11F3N2 (±0.7 kcal/mol)

C/N=C(/CCC#N)c1ccc(C(F)(F)F)cc1: 0.0
CN(/C=C/C#N)Cc1ccc(C(F)(F)F)cc1: 5.0

### C10H15N3O3 (±0.3 kcal/mol)

C=C[C@](OCC(C)=O)(c1cn[nH]n1)[C@@H](C)O: 0.0
C=C[C@](OCC(C)=O)(c1cn[nH]n1)[C@H](C)O: 1.0

### C13H20BN3O2 (±0.3 kcal/mol)

OB(O)N1CCC[C@H](Cc2ccncn2)[C@H]2CC[C@H]21: 5.2
OB(O)N1CCC[C@H](Cc2ccncn2)[C@@H]2CC[C@@H]21: 4.7
OB(O)N1CCC[C@H](Cc2ccncn2)[C@H]2CC[C@@H]21: 0.0
OB(O)N1CCC[C@H](Cc2ccncn2)[C@@H]2CC[C@H]21: 2.0